# Conformers, calculated (isolated molecules, atoms numbered as in the SMILES, hydrogens last, ±0.4 kJ/mol)

## COC(=O)/C=C\C=N/C1CCC1

conformer: shape | relative energy (kJ/mol)
1: C1-O2-C3-O4 0°; O2-C3-C5-C6 180°; C5-C6-C7-N8 -179°; C7-N8-C9-C10 80° | 0.00
2: C1-O2-C3-O4 0°; O2-C3-C5-C6 -5°; C5-C6-C7-N8 179°; C7-N8-C9-C10 178° | 5.12
3: C1-O2-C3-O4 0°; O2-C3-C5-C6 7°; C5-C6-C7-N8 -173°; C7-N8-C9-C10 -83° | 5.22
4: C1-O2-C3-O4 0°; O2-C3-C5-C6 -178°; C5-C6-C7-N8 -180°; C7-N8-C9-C10 -87° | 5.23

## COC(=O)/C=C\C=N\C1CCC1

1: C1-O2-C3-O4 0°; O2-C3-C5-C6 180°; C5-C6-C7-N8 -180°; C7-N8-C9-C10 131° | 0.00
2: C1-O2-C3-O4 0°; O2-C3-C5-C6 177°; C5-C6-C7-N8 -179°; C7-N8-C9-C10 -131° | 2.80
3: C1-O2-C3-O4 0°; O2-C3-C5-C6 -1°; C5-C6-C7-N8 180°; C7-N8-C9-C10 -133° | 9.61
4: C1-O2-C3-O4 0°; O2-C3-C5-C6 180°; C5-C6-C7-N8 -180°; C7-N8-C9-C10 54° | 10.91

## COC(=O)/C=C/C=N/CC#N

1: C1-O2-C3-O4 0°; O2-C3-C5-C6 180°; C5-C6-C7-N8 -180°; C7-N8-C9-C10 121° | 0.00
2: C1-O2-C3-O4 0°; O2-C3-C5-C6 -1°; C5-C6-C7-N8 -180°; C7-N8-C9-C10 -121° | 1.28
3: C1-O2-C3-O4 0°; O2-C3-C5-C6 -180°; C5-C6-C7-N8 -179°; C7-N8-C9-C10 178° | 6.63

## COC(=O)/C=C/C=N\CC#N

1: C1-O2-C3-O4 0°; O2-C3-C5-C6 -178°; C5-C6-C7-N8 178°; C7-N8-C9-C10 73° | 0.00
2: C1-O2-C3-O4 0°; O2-C3-C5-C6 -180°; C5-C6-C7-N8 180°; C7-N8-C9-C10 -180° | 1.12
3: C1-O2-C3-O4 1°; O2-C3-C5-C6 0°; C5-C6-C7-N8 178°; C7-N8-C9-C10 69° | 1.52
4: C1-O2-C3-O4 0°; O2-C3-C5-C6 0°; C5-C6-C7-N8 -180°; C7-N8-C9-C10 -180° | 4.38
5: C1-O2-C3-O4 0°; O2-C3-C5-C6 178°; C5-C6-C7-N8 -47°; C7-N8-C9-C10 97° | 9.41

## COC(=O)/C=C\C=N/CC#N

1: C1-O2-C3-O4 0°; O2-C3-C5-C6 176°; C5-C6-C7-N8 177°; C7-N8-C9-C10 70° | 0.00
2: C1-O2-C3-O4 0°; O2-C3-C5-C6 174°; C5-C6-C7-N8 173°; C7-N8-C9-C10 73° | 0.08
3: C1-O2-C3-O4 0°; O2-C3-C5-C6 -178°; C5-C6-C7-N8 -180°; C7-N8-C9-C10 -180° | 3.58

## COC(=O)/C=C\C=N\CC#N

1: C1-O2-C3-O4 0°; O2-C3-C5-C6 175°; C5-C6-C7-N8 179°; C7-N8-C9-C10 -124° | 0.00
2: C1-O2-C3-O4 0°; O2-C3-C5-C6 180°; C5-C6-C7-N8 179°; C7-N8-C9-C10 -179° | 5.88
3: C1-O2-C3-O4 0°; O2-C3-C5-C6 4°; C5-C6-C7-N8 -179°; C7-N8-C9-C10 123° | 8.45